Conformers of O=C(Nc1ccc[nH]1)c1ccc(C(F)(F)F)cc1[N+](=O)[O-], calculated (isolated molecules, atoms numbered as in the SMILES, hydrogens last, machine-learned potential, ±0.1 kcal/mol)

conformer	shape	relative energy (kcal/mol)
1	O1-C2-N3-C4 2°; C2-N3-C4-C5 180°; O1-C2-C9-C10 32°; C11-C12-C13-F14 88°; C17-C18-N19-O20 122°; hydrogen bond N3-H···O20 1.88 Å; hydrogen bond N8-H···O1 2.04 Å	0.00
2	O1-C2-N3-C4 2°; C2-N3-C4-C5 179°; O1-C2-C9-C10 32°; C11-C12-C13-F14 105°; C17-C18-N19-O20 -55°; hydrogen bond N3-H···O21 1.88 Å; hydrogen bond N8-H···O1 2.04 Å	0.06
3	O1-C2-N3-C4 166°; C2-N3-C4-C5 117°; O1-C2-C9-C10 107°; C11-C12-C13-F14 37°; C17-C18-N19-O20 145°; hydrogen bond N8-H···O20 2.19 Å	0.07
4	O1-C2-N3-C4 -2°; C2-N3-C4-C5 5°; O1-C2-C9-C10 -30°; C11-C12-C13-F14 -176°; C17-C18-N19-O20 -121°; hydrogen bond N3-H···O20 1.87 Å	4.59
5	O1-C2-N3-C4 7°; C2-N3-C4-C5 9°; O1-C2-C9-C10 102°; C11-C12-C13-F14 -91°; C17-C18-N19-O20 -26°	5.83